**Isomers (computed, gas phase, 298.15 K)**

C16H25N7O (±0.3 kcal/mol):

isomer	enthalpy above the lowest of these (kcal/mol)
CCc1n[nH]c(CCn2cc3c(n2)NC[C@@H]2[C@H](CC[C@H]2NO)C3)n1	2.0
CCc1n[nH]c(CCn2cc3c(n2)NC[C@@H]2[C@@H](CC[C@H]2NO)C3)n1	4.5
CCc1n[nH]c(CCn2cc3c(n2)NC[C@@H]2[C@@H](CC[C@@H]2NO)C3)n1	5.0
CCc1n[nH]c(CCn2cc3c(n2)NC[C@@H]2[C@H](CC[C@@H]2NO)C3)n1	0.0

C4H9NO (±0.16 kcal/mol):

isomer	enthalpy above the lowest of these (kcal/mol)
NC/C=C\CO	0.1
NC/C=C/CO	0.0

C9H16S (±0.2 kcal/mol):

isomer	enthalpy above the lowest of these (kcal/mol)
C1CC[C@@H]2CC[C@H]2CSC1	0.0
C1CC[C@@H]2CC[C@@H]2CSC1	2.6

C13H16F3N3O (±0.3 kcal/mol):

isomer	enthalpy above the lowest of these (kcal/mol)
O=C(C[C@@H]1CC[C@@]2(C(F)(F)F)NC[C@@H]2C1)c1cn[nH]c1	14.3
O=C(C[C@@H]1CC[C@]2(C(F)(F)F)NC[C@H]2C1)c1cn[nH]c1	16.9
O=C(C[C@@H]1CC[C@@]2(C(F)(F)F)NC[C@H]2C1)c1cn[nH]c1	0.0
O=C(C[C@@H]1CC[C@]2(C(F)(F)F)NC[C@@H]2C1)c1cn[nH]c1	0.2

C11H10O3S (±0.2 kcal/mol):

isomer	enthalpy above the lowest of these (kcal/mol)
C=C/C=C(/C(=O)OC(C)=O)c1cccs1	0.0
C=C/C=C(\C(=O)OC(C)=O)c1cccs1	0.8

C7H12FOP (±0.5 kcal/mol):

isomer	enthalpy above the lowest of these (kcal/mol)
C=C[C@@H](F)O/C=C/P(C)C	8.0
CP(C)/C=C\[C@@H](C=O)CF	0.0
C=CO[C@@H](/C=C\F)P(C)C	16.7

C10H16N2O2S (±0.2 kcal/mol):

isomer	enthalpy above the lowest of these (kcal/mol)
CC(C)(C)c1nc(/C=N/OCCO)cs1	0.4
CC(C)(C)c1nc(/C=N\OCCO)cs1	0.0

C7H11NO (±0.4 kcal/mol):

isomer	enthalpy above the lowest of these (kcal/mol)
C=CC(C=C)O/C=C\N	45.2
NC(=O)/C=C/C1CCC1	9.2
C(=N\C[C@@H]1CO1)/C1CC1	55.1
C=C(C)/C=C/NC(C)=O	0.0
CC(=O)N/C=C\C1CC1	12.9
CC(=O)C/N=C/C1CC1	26.4
C#CC/C=C/OCCN	59.4
CC#CCO/C=C/CN	58.5